# Calculated geometry (gas phase, Å, at the energy minimum)

## N[C@H](Br)C[C@@H]1CO1, C4H8BrNO

15
N[C@H](Br)C[C@@H]1CO1 C4H8BrNO
N 1.6685 1.4653 1.1057
C 0.6716 0.4740 1.0487
Br 1.1742 -1.1989 2.0858
C 0.3641 0.0594 -0.3745
C -0.8189 -0.8553 -0.4747
C -1.7977 -0.6987 -1.5468
O -2.0829 -0.2303 -0.2255
H 2.5264 1.1700 0.6612
H 1.8714 1.7548 2.0506
H -0.2214 0.7960 1.5732
H 1.2445 -0.4142 -0.8145
H 0.1518 0.9745 -0.9306
H -0.7158 -1.8288 -0.0113
H -2.3848 -1.5499 -1.8646
H -1.6511 0.0822 -2.2827

Rotational constants (GHz): 2.982, 0.966, 0.794

## Nc1ccc(CCBr)cc1, C8H10BrN

20
Nc1ccc(CCBr)cc1 C8H10BrN
N 1.0837 -1.9082 2.8098
C 0.6909 -1.0411 1.7875
C -0.6353 -0.6179 1.6835
C -1.0322 0.1990 0.6339
C -0.1280 0.6197 -0.3400
C -0.5760 1.4628 -1.5034
C -1.0284 0.5688 -2.6433
Br -1.6219 1.6211 -4.1732
C 1.1931 0.1885 -0.2308
C 1.6023 -0.6285 0.8140
H 0.5164 -1.8507 3.6391
H 2.0631 -1.8612 3.0361
H -1.3555 -0.9308 2.4284
H -2.0645 0.5216 0.5774
H -1.3996 2.1135 -1.2094
H 0.2371 2.1015 -1.8483
H -1.8744 -0.0496 -2.3604
H -0.2234 -0.0613 -3.0081
H 1.9187 0.5024 -0.9709
H 2.6340 -0.9495 0.8780

Rotational constants (GHz): 4.178, 0.284, 0.274

## CP(C)CC[C@H](Cl)C1CCC1, C9H18ClP

29
CP(C)CC[C@H](Cl)C1CCC1 C9H18ClP
C -1.5053 2.2875 3.0930
P -1.3220 1.0356 1.7638
C -2.6030 1.6602 0.6026
C 0.1826 1.7306 0.9498
C 0.6246 0.9411 -0.2792
C 1.1285 -0.4584 0.0240
Cl 2.6495 -0.3628 0.9926
C 1.3972 -1.2610 -1.2211
C 1.7895 -2.7458 -1.0809
C 0.8890 -3.0526 -2.2981
C 0.1660 -1.7110 -2.0471
H -1.4540 3.3039 2.6983
H -0.7160 2.1532 3.8314
H -2.4625 2.1505 3.5947
H -2.4792 2.7257 0.3988
H -2.5577 1.1112 -0.3375
H -3.5901 1.4943 1.0330
H 0.9869 1.7311 1.6885
H -0.0110 2.7718 0.6773
H 1.4123 1.4811 -0.8087
H -0.2113 0.8374 -0.9786
H 0.4259 -0.9891 0.6670
H 2.1131 -0.7315 -1.8535
H 1.3754 -3.1644 -0.1631
H 2.8451 -2.9965 -1.1410
H 1.4554 -3.0275 -3.2275
H 0.2919 -3.9603 -2.2705
H -0.7028 -1.8448 -1.4003
H -0.1184 -1.1095 -2.9076

Rotational constants (GHz): 1.251, 0.424, 0.349

## NCc1cnnc(O)c1, C5H7N3O

16
NCc1cnnc(O)c1 C5H7N3O
N -0.3507 0.3670 2.3956
C -0.8328 1.0114 1.1821
C -0.2573 0.3704 -0.0515
C -0.2825 1.0514 -1.2817
N 0.1791 0.5540 -2.4146
N 0.7146 -0.6724 -2.4153
C 0.7679 -1.3506 -1.2853
O 1.3192 -2.5764 -1.3400
C 0.2952 -0.8845 -0.0527
H -0.8684 0.6980 3.1969
H 0.6214 0.5971 2.5553
H -0.6314 2.0870 1.1356
H -1.9178 0.8964 1.1506
H -0.6936 2.0502 -1.3537
H 1.5759 -2.7113 -2.2606
H 0.3611 -1.4877 0.8393

Rotational constants (GHz): 3.027, 1.252, 0.899

## NC[SiH3], CH7NSi

10
NC[SiH3] CH7NSi
N 0.6393 -1.3554 0.1458
C -0.3925 -0.4543 -0.3841
Si 0.0314 1.3136 0.0775
H 0.4491 -2.3135 -0.1140
H 0.6489 -1.3254 1.1565
H -0.3886 -0.5281 -1.4731
H -1.4121 -0.6926 -0.0573
H -1.0632 2.2223 -0.3212
H 1.2829 1.7391 -0.5744
H 0.2047 1.3940 1.5441

Rotational constants (GHz): 25.162, 5.148, 4.676